**Enthalpies of homolysis (computed, gas phase, 298.15 K, some bonds left out, from a machine-learned potential, ±2 kJ/mol)**

O=Cc1cscc1C1CC1

| bond | radicals formed | enthalpy of homolysis (kJ/mol) |
| --- | --- | --- |
| C-H | O=[C]c1cscc1C1CC1 + [H] | 377 |
| C-H | O=Cc1cscc1[C]1CC1 + [H] | 413 |
| C-C | [CH]=O + [c]1cscc1C1CC1 | 422 |
| C-H | O=Cc1cscc1C1[CH]C1 + [H] | 454 |
| C-C | O=Cc1[c]csc1 + [CH]1CC1 | 485 |
| C-H | O=Cc1cs[c]c1C1CC1 + [H] | 492 |
| C-H | O=Cc1[c]scc1C1CC1 + [H] | 493 |

CSc1ccc(Sc2cccc3ccncc23)c(CO)c1

| bond | radicals formed | enthalpy of homolysis (kJ/mol) |
| --- | --- | --- |
| C-S | [CH3] + OCc1cc([S])ccc1Sc1cccc2ccncc12 | 281 |
| C-S | CSc1ccc([S])c(CO)c1 + [c]1cccc2ccncc12 | 328 |
| C-O | [CH2]c1cc(SC)ccc1Sc1cccc2ccncc12 + [OH] | 343 |
| C-S | CSc1cc[c]c(CO)c1 + [S]c1cccc2ccncc12 | 344 |
| C-H | CSc1ccc(Sc2cccc3ccncc23)c([CH]O)c1 + [H] | 344 |
| C-S | C[S] + OCc1c[c]ccc1Sc1cccc2ccncc12 | 365 |
| C-H | [CH2]Sc1ccc(Sc2cccc3ccncc23)c(CO)c1 + [H] | 395 |
| C-C | CSc1c[c]c(Sc2cccc3ccncc23)cc1 + [CH2]O | 424 |
| O-H | CSc1ccc(Sc2cccc3ccncc23)c(C[O])c1 + [H] | 436 |
| C-H | CSc1ccc(Sc2cccc3ccn[c]c23)c(CO)c1 + [H] | 439 |
| C-H | CSc1ccc(Sc2cccc3c[c]ncc23)c(CO)c1 + [H] | 455 |
| C-H | CSc1[c]c(CO)c(Sc2cccc3ccncc23)cc1 + [H] | 469 |
| C-H | CSc1ccc(Sc2c[c]cc3ccncc23)c(CO)c1 + [H] | 470 |
| C-H | CSc1ccc(Sc2cccc3[c]cncc23)c(CO)c1 + [H] | 474 |
| C-H | CSc1ccc(Sc2[c]ccc3ccncc23)c(CO)c1 + [H] | 474 |
| C-H | CSc1[c]cc(Sc2cccc3ccncc23)c(CO)c1 + [H] | 475 |
| C-H | CSc1c[c]c(Sc2cccc3ccncc23)c(CO)c1 + [H] | 475 |
| C-H | CSc1ccc(Sc2cc[c]c3ccncc23)c(CO)c1 + [H] | 477 |

CC(=O)OCC(=O)C=CCC(=O)O

| bond | radicals formed | enthalpy of homolysis (kJ/mol) |
| --- | --- | --- |
| C-C | [CH2]C=CC(=O)COC(C)=O + O=[C]O | 314 |
| C-H | CC(=O)OCC(=O)C=C[CH]C(=O)O + [H] | 339 |
| C-O | CC([O])=O + [CH2]C(=O)C=CCC(=O)O | 340 |
| C-C | [CH2]OC(C)=O + O=[C]C=CCC(=O)O | 342 |
| C-H | CC(=O)O[CH]C(=O)C=CCC(=O)O + [H] | 377 |
| C-C | [CH3] + O=[C]OCC(=O)C=CCC(=O)O | 402 |
| C-C | [CH]=CC(=O)COC(C)=O + [CH2]C(=O)O | 405 |
| C-C | CC(=O)OC[C]=O + [CH]=CCC(=O)O | 406 |
| C-H | [CH2]C(=O)OCC(=O)C=CCC(=O)O + [H] | 415 |
| C-O | C[C]=O + [O]CC(=O)C=CCC(=O)O | 418 |
| C-H | CC(=O)OCC(=O)C=[C]CC(=O)O + [H] | 453 |
| C-H | CC(=O)OCC(=O)[C]=CCC(=O)O + [H] | 456 |
| C-O | CC(=O)OCC(=O)C=CC[C]=O + [OH] | 459 |
| O-H | CC(=O)OCC(=O)C=CCC([O])=O + [H] | 463 |

COC(=O)CCC(C)C(C)(C)C

| bond | radicals formed | enthalpy of homolysis (kJ/mol) |
| --- | --- | --- |
| C-C | C[CH]CCC(=O)OC + C[C](C)C | 342 |
| C-C | COC(=O)CCC(C)[C](C)C + [CH3] | 352 |
| C-C | [CH2]C(=O)OC + [CH2]C(C)C(C)(C)C | 353 |
| C-C | [CH2]CC(=O)OC + C[CH]C(C)(C)C | 357 |
| C-C | COC(=O)CC[CH]C(C)(C)C + [CH3] | 359 |
| C-O | [CH3] + CC(CCC([O])=O)C(C)(C)C | 362 |
| C-H | COC(=O)[CH]CC(C)C(C)(C)C + [H] | 389 |
| C-C | CO[C]=O + [CH2]CC(C)C(C)(C)C | 389 |
| C-H | COC(=O)CC[C](C)C(C)(C)C + [H] | 403 |
| C-H | COC(=O)C[CH]C(C)C(C)(C)C + [H] | 410 |
| C-H | [CH2]OC(=O)CCC(C)C(C)(C)C + [H] | 415 |
| C-H | [CH2]C(CCC(=O)OC)C(C)(C)C + [H] | 416 |
| C-O | C[O] + CC(CC[C]=O)C(C)(C)C | 417 |
| C-H | [CH2]C(C)(C)C(C)CCC(=O)OC + [H] | 420 |

O=C=COc1ccccc1

| bond | radicals formed | enthalpy of homolysis (kJ/mol) |
| --- | --- | --- |
| C-O | [CH]=C=O + [O]c1ccccc1 | 246 |
| C-O | [O]C=C=O + [c]1ccccc1 | 283 |
| C-H | O=C=[C]Oc1ccccc1 + [H] | 390 |
| C-H | O=C=COc1c[c]ccc1 + [H] | 471 |
| C-H | O=C=COc1[c]cccc1 + [H] | 474 |
| C-H | O=C=COc1cc[c]cc1 + [H] | 476 |

Cc1c[nH]c(C(F)(F)F)n1

| bond | radicals formed | enthalpy of homolysis (kJ/mol) |
| --- | --- | --- |
| C-H | [CH2]c1c[nH]c(C(F)(F)F)n1 + [H] | 384 |
| C-C | [CH3] + FC(F)(F)c1n[c]c[nH]1 | 463 |
| C-C | Cc1c[nH][c]n1 + F[C](F)F | 470 |
| C-F | Cc1c[nH]c([C](F)F)n1 + [F] | 501 |
| C-H | Cc1[c][nH]c(C(F)(F)F)n1 + [H] | 506 |

C=Cc1cc(C=O)no1

| bond | radicals formed | enthalpy of homolysis (kJ/mol) |
| --- | --- | --- |
| C-H | C=Cc1cc([C]=O)no1 + [H] | 389 |
| C-C | C=Cc1c[c]no1 + [CH]=O | 423 |
| C-H | C=[C]c1cc(C=O)no1 + [H] | 444 |
| C-H | [CH]=Cc1cc(C=O)no1 + [H] | 473 |
| C-H | C=Cc1[c]c(C=O)no1 + [H] | 514 |
| C-C | [CH]=C + O=Cc1c[c]on1 | 525 |